Computed isomers (gas phase, 298.15 K)

C4H4ClNO4 (±0.2 kcal/mol):

| isomer | ΔH relative to the lowest isomer listed (kcal/mol) |
| --- | --- |
| O=C[C@]1(Cl)C[C@]1(O)[N+](=O)[O-] | 0.9 |
| O=C[C@]1(Cl)C[C@@]1(O)[N+](=O)[O-] | 0.0 |

C11H16N2O (±0.6 kcal/mol):

| isomer | ΔH relative to the lowest isomer listed (kcal/mol) |
| --- | --- |
| CC(=O)CNc1cccc(N(C)C)c1 | 30.9 |
| CC(=O)c1cccc(NCN(C)C)c1 | 29.5 |
| Cc1cccc(NC(=O)CN(C)C)c1 | 14.9 |
| CCCC(=O)Nc1cccc(CN)c1 | 7.5 |
| CCCNc1cccc(NC(C)=O)c1 | 7.3 |
| CCc1c(CN)cccc1NC(C)=O | 7.2 |
| CCc1cccc(NCNC(C)=O)c1 | 5.3 |
| CCc1cccc(NC(=O)CCN)c1 | 4.4 |
| CC(C)c1cccc(NC(=O)CN)c1 | 3.8 |
| CC(C)CNc1cccc(C(N)=O)c1 | 2.5 |
| CC(C)c1cccc(NCC(N)=O)c1 | 2.1 |
| CC(C)CC(=O)Nc1cccc(N)c1 | 0.0 |